## Proton affinities of C=CC[SiH2]OC[SiH3] (calculated, isolated molecules, 298.15 K, from a machine-learned potential, ±1.8 kJ/mol)

ion formed              atom  proton affinity (kJ/mol)
C=CC[SiH2][OH+]C[SiH3]  O     831.4